Acidities, calculated (isolated molecules, 298.15 K, ±2 kJ/mol)

CCCOC(=O)NCC#N

ion formed,atom,deprotonation enthalpy (kJ/mol)
CCCOC(=O)[N-]CC#N,N,1444.0
CCCOC(=O)N[CH-]C#N,C,1515.2

CSc1ccc(CO)nc1

ion formed,atom,deprotonation enthalpy (kJ/mol)
CSc1ccc(C[O-])nc1,O,1536.0

NC(=O)c1sc2cccc(Br)c2c1OC(F)(F)F

ion formed,atom,deprotonation enthalpy (kJ/mol)
[NH-]C(=O)c1sc2cccc(Br)c2c1OC(F)(F)F,N,1440.6

O=C(NC(O)O)c1ccccc1

ion formed,atom,deprotonation enthalpy (kJ/mol)
O=C([N-]C(O)O)c1ccccc1,N,1421.9
O=C(NC([O-])O)c1ccccc1,O,1452.8

CC(=O)Nc1cscc1Cl

ion formed,atom,deprotonation enthalpy (kJ/mol)
CC(=O)[N-]c1cscc1Cl,N,1442.7
[CH2-]C(=O)Nc1cscc1Cl,C,1530.0

NCC1CCO1

ion formed,atom,deprotonation enthalpy (kJ/mol)
[NH-]CC1CCO1,N,1645.7